**Calculated bond strengths (gas phase, 298.15 K, ±0.03 eV)**

N#Cc1nc(O)nc(NOCCO)n1:

bond: radicals formed | bond dissociation enthalpy (eV)
N-O: N#Cc1nc([NH])nc(O)n1 + [O]CCO | 2.660
C-O: N#Cc1nc(O)nc(N[O])n1 + [CH2]CO | 2.801
N-H: N#Cc1nc(O)nc([N]OCCO)n1 + hydrogen atom, [H] | 3.859
C-C: [CH2]ONc1nc(O)nc(C#N)n1 + [CH2]O | 3.928
C-N: N#Cc1n[c]nc(O)n1 + [NH]OCCO | 4.054
C-H: N#Cc1nc(O)nc(NOC[CH]O)n1 + hydrogen atom, [H] | 4.103
C-O: [CH2]CONc1nc(O)nc(C#N)n1 + hydroxyl radical, [OH] | 4.255
C-H: N#Cc1nc(O)nc(NO[CH]CO)n1 + hydrogen atom, [H] | 4.304
O-H: N#Cc1nc(O)nc(NOCC[O])n1 + hydrogen atom, [H] | 4.741
O-H: N#Cc1nc([O])nc(NOCCO)n1 + hydrogen atom, [H] | 5.074
C-O: N#Cc1n[c]nc(NOCCO)n1 + hydroxyl radical, [OH] | 5.250
C-C: [C]#N + OCCONc1n[c]nc(O)n1 | 5.319

N#Cc1nc(OC(F)(F)F)nc(C(N)=O)c1C#N:

C-O: N#Cc1nc([O])nc(C(N)=O)c1C#N + F[C](F)F | 3.988
C-C: N#Cc1[c]nc(OC(F)(F)F)nc1C#N + N[C]=O | 4.200
C-N: N#Cc1nc(OC(F)(F)F)nc([C]=O)c1C#N + amino radical, [NH2] | 4.408
C-O: N#Cc1n[c]nc(C(N)=O)c1C#N + [O]C(F)(F)F | 4.850
N-H: N#Cc1nc(OC(F)(F)F)nc(C([NH])=O)c1C#N + hydrogen atom, [H] | 5.134
C-C: [C]#N + N#Cc1[c]nc(OC(F)(F)F)nc1C(N)=O | 5.263
C-F: N#Cc1nc(O[C](F)F)nc(C(N)=O)c1C#N + fluorine atom, [F] | 5.483
C-C: N#Cc1[c]c(C(N)=O)nc(OC(F)(F)F)n1 + [C]#N | 5.645

N#Cc1nc[nH]c1C#N:

N-H: N#CC1=C(C#N)N=C[N]1 + hydrogen atom, [H] | 4.344
C-H: N#Cc1n[c][nH]c1C#N + hydrogen atom, [H] | 5.139
C-C: [C]#N + N#Cc1[c]nc[nH]1 | 5.856
C-C: N#Cc1[c][nH]cn1 + [C]#N | 5.971

N#Cc1ncc(N(C=O)C(=O)CF)cn1:

C-N: N#Cc1ncc([N]C(=O)CF)cn1 + formyl radical, [CH]=O | 3.581
C-N: N#Cc1ncc([N]C=O)cn1 + O=[C]CF | 3.608
C-C: N#Cc1ncc(N([C]=O)C=O)cn1 + [CH2]F | 3.629
C-H: N#Cc1ncc(N(C=O)C(=O)[CH]F)cn1 + hydrogen atom, [H] | 4.022
C-H: N#Cc1ncc(N([C]=O)C(=O)CF)cn1 + hydrogen atom, [H] | 4.131
C-F: [CH2]C(=O)N(C=O)c1cnc(C#N)nc1 + fluorine atom, [F] | 4.438
C-H: N#Cc1n[c]c(N(C=O)C(=O)CF)cn1 + hydrogen atom, [H] | 4.655
C-N: N#Cc1nc[c]cn1 + O=C[N]C(=O)CF | 4.809
C-C: [C]#N + O=CN(C(=O)CF)c1cn[c]nc1 | 5.401

N#Cc1ncc(N)nn1:

N-H: N#Cc1ncc([NH])nn1 + hydrogen atom, [H] | 4.281
C-H: N#Cc1n[c]c(N)nn1 + hydrogen atom, [H] | 4.516
C-N: N#Cc1nc[c]nn1 + amino radical, [NH2] | 4.759
C-C: [C]#N + Nc1cn[c]nn1 | 5.521

N#Cc1ncc(OC2CCc3ccsc32)cn1:

C-O: N#Cc1ncc([O])cn1 + [CH]1CCc2ccsc21 | 2.519
C-H: N#Cc1ncc(O[C]2CCc3ccsc32)cn1 + hydrogen atom, [H] | 3.741
C-H: N#Cc1ncc(OC2C[CH]c3ccsc32)cn1 + hydrogen atom, [H] | 3.881
C-H: N#Cc1ncc(OC2[CH]Cc3ccsc32)cn1 + hydrogen atom, [H] | 4.286
C-O: N#Cc1nc[c]cn1 + [O]C1CCc2ccsc21 | 4.566
C-H: N#Cc1n[c]c(OC2CCc3ccsc32)cn1 + hydrogen atom, [H] | 4.573
C-H: N#Cc1ncc(OC2CCc3[c]csc32)cn1 + hydrogen atom, [H] | 5.028
C-H: N#Cc1ncc(OC2CCc3c[c]sc32)cn1 + hydrogen atom, [H] | 5.090
C-C: [C]#N + [c]1ncc(OC2CCc3ccsc32)cn1 | 5.514